# Binding of pairs of molecules (calculated, gas phase, best geometry found, against the relaxed molecules far apart, machine-learned potential, ±0.1 kcal/mol)

pair: binding energy (kcal/mol), closest contact
O=CS with OC=O: 9.8, O···H 1.78 Å